**Calculated electron affinities of radicals (isolated molecules, 298.15 K, ±2 kJ/mol)**

radical	anion	electron affinity (kJ/mol)
CN(C)[CH]C(=O)C=CC[N+](=O)[O-]	CN(C)[CH-]C(=O)C=CC[N+](=O)[O-]	163
CN(C)[CH]C(=O)C=CCS(C)(=O)=O	CN(C)[CH-]C(=O)C=CCS(C)(=O)=O	175
[CH2]S(=O)(=O)CC=CC(=O)CN(C)C	[CH2-]S(=O)(=O)CC=CC(=O)CN(C)C	249
CN(C)CC(=O)C=C[CH]S(C)(=O)=O	CN(C)CC(=O)C=C[CH-]S(C)(=O)=O	274
CN(C)CC=CC(=O)[CH]C#N	CN(C)CC=CC(=O)[CH-]C#N	289
CN(C)CC=CC(=O)[CH]C(=O)O	CN(C)CC=CC(=O)[CH-]C(=O)O	324
CN(C)CC=CC(=O)CC([O])=O	CN(C)CC=CC(=O)CC(=O)[O-]	367